# Conformers of C#C/C=C\S[C@@H](C=C)c1ccc(C(F)(F)F)cc1, computed (gas phase, atoms numbered as in the SMILES, hydrogens last, from a machine-learned potential, ±0.4 kJ/mol)

conformer,shape,relative energy (kJ/mol)
1,C3-C4-S5-C6 177°; C4-S5-C6-C7 60°; S5-C6-C7-C8 -118°; S5-C6-C9-C10 -59°; C11-C12-C13-F14 89°,0.0
2,C3-C4-S5-C6 -178°; C4-S5-C6-C7 171°; S5-C6-C7-C8 124°; S5-C6-C9-C10 137°; C11-C12-C13-F14 151°,0.8
3,C3-C4-S5-C6 179°; C4-S5-C6-C7 -175°; S5-C6-C7-C8 -111°; S5-C6-C9-C10 130°; C11-C12-C13-F14 152°,1.9
4,C3-C4-S5-C6 170°; C4-S5-C6-C7 -72°; S5-C6-C7-C8 0°; S5-C6-C9-C10 73°; C11-C12-C13-F14 84°,2.9
5,C3-C4-S5-C6 175°; C4-S5-C6-C7 -72°; S5-C6-C7-C8 1°; S5-C6-C9-C10 72°; C11-C12-C13-F14 -148°,3.0